Enthalpies of isomers, computed (gas phase, 298.15 K)

C7H13NO3 (±0.9 kJ/mol):

| isomer | relative enthalpy (kJ/mol) |
| --- | --- |
| COC(=O)N1C[C@H]1[C@@H](C)CO | 6 |
| COC(=O)N1C[C@H]1[C@H](C)CO | 0 |

C11H21NO4S (±1.1 kJ/mol):

| isomer | relative enthalpy (kJ/mol) |
| --- | --- |
| CS(=O)(=O)[C@]12C[C@H]1[C@@H](N)CCOC[C@H]2CCO | 15 |
| CS(=O)(=O)[C@]12C[C@H]1[C@H](N)CCOC[C@H]2CCO | 10 |
| CS(=O)(=O)[C@]12C[C@H]1[C@@H](N)CCOC[C@@H]2CCO | 6 |
| CS(=O)(=O)[C@]12C[C@H]1[C@H](N)CCOC[C@@H]2CCO | 0 |

C4H8FN (±0.7 kJ/mol):

| isomer | relative enthalpy (kJ/mol) |
| --- | --- |
| N/C=C/CCF | 4 |
| N/C=C\CCF | 0 |

C7H9FO (±0.8 kJ/mol):

| isomer | relative enthalpy (kJ/mol) |
| --- | --- |
| C=C/C=C\O[C@H](F)C=C | 0 |
| C=C/C=C/O[C@H](F)C=C | 0 |

C6H10OS2 (±0.8 kJ/mol):

| isomer | relative enthalpy (kJ/mol) |
| --- | --- |
| O=C1CC[C@H](S)C[C@H]1S | 0 |
| O=C1CC[C@H](S)C[C@@H]1S | 0 |

C12H12 (±0.9 kJ/mol):

| isomer | relative enthalpy (kJ/mol) |
| --- | --- |
| C#C[C@H]1C[C@H]1c1ccc(C)cc1 | 2 |
| C#C[C@H]1C[C@@H]1c1ccc(C)cc1 | 0 |

C9H13FN4O2 (±1.1 kJ/mol):

| isomer | relative enthalpy (kJ/mol) |
| --- | --- |
| CCO[C@]1(F)Cc2ncnnc2N[C@H]1OC | 4 |
| CCO[C@]1(F)Cc2ncnnc2N[C@@H]1OC | 0 |

C7H9NO2 (±1.9 kJ/mol):

| isomer | relative enthalpy (kJ/mol) |
| --- | --- |
| CC(=O)CCO/C=C/C#N | 94 |
| C=C/C=C(\N)C(=O)C(C)=O | 87 |
| N#CCC(=O)OCC1CC1 | 83 |
| CC(C)c1coc(C=O)n1 | 43 |
| NCOc1cccc(O)c1 | 13 |
| CCc1nc(C(C)=O)co1 | 0 |